Electron affinities of radicals (calculated, gas phase, 298.15 K, machine-learned potential, ±3 kJ/mol)

radical	anion	electron affinity (kJ/mol)
CC(C)(C)COC(=O)C([O])(c1nnsn1)c1nc(Br)cc(Br)n1	CC(C)(C)COC(=O)C([O-])(c1nnsn1)c1nc(Br)cc(Br)n1	335